Conformers (calculated, isolated molecules, atoms numbered as in the SMILES, hydrogens last, from a machine-learned potential, ±0.4 kJ/mol):

CC(=O)OCC#CCCc1ccccc1

conformer: shape | energy above the lowest (kJ/mol)
1: C1-C2-O4-C5 -174°; C2-O4-C5-C6 79°; C7-C8-C9-C10 63°; C8-C9-C10-C11 85° | 0.0
2: C1-C2-O4-C5 -179°; C2-O4-C5-C6 -180°; C7-C8-C9-C10 -63°; C8-C9-C10-C11 90° | 8.3
3: C1-C2-O4-C5 179°; C2-O4-C5-C6 178°; C7-C8-C9-C10 179°; C8-C9-C10-C11 -88° | 9.4
4: C1-C2-O4-C5 -179°; C2-O4-C5-C6 -180°; C7-C8-C9-C10 180°; C8-C9-C10-C11 94° | 9.4
5: C1-C2-O4-C5 -180°; C2-O4-C5-C6 177°; C7-C8-C9-C10 61°; C8-C9-C10-C11 -96° | 9.8

CC(C)(C)CC#CCC#N

1: C1-C2-C5-C6 180° | 0.0
2: C1-C2-C5-C6 60° | 1.2

CC(C)(C)CC#CCC(C)(C)C

1: C1-C2-C5-C6 180°; C7-C8-C9-C10 -61° | 0.0
2: C1-C2-C5-C6 179°; C7-C8-C9-C10 -62° | 0.9

CC(C)(C)CC#CCC(F)(F)F

1: C1-C2-C5-C6 -60°; C7-C8-C9-F10 -180° | 0.0
2: C1-C2-C5-C6 -180°; C7-C8-C9-F10 61° | 1.4
3: C1-C2-C5-C6 61°; C7-C8-C9-F10 -60° | 2.0

CC(C)(C)CC#CCC1CC1

1: C1-C2-C5-C6 60°; C7-C8-C9-C10 36° | 0.0
2: C1-C2-C5-C6 -180°; C7-C8-C9-C10 37° | 2.0
3: C1-C2-C5-C6 179°; C7-C8-C9-C10 153° | 3.0
4: C1-C2-C5-C6 -61°; C7-C8-C9-C10 -83° | 3.5
5: C1-C2-C5-C6 60°; C7-C8-C9-C10 154° | 4.2

CC(C)(C)CC#CCC=O

1: C1-C2-C5-C6 61°; C7-C8-C9-O10 138° | 0.0
2: C1-C2-C5-C6 -60°; C7-C8-C9-O10 137° | 0.0
3: C1-C2-C5-C6 -179°; C7-C8-C9-O10 -137° | 0.1
4: C1-C2-C5-C6 61°; C7-C8-C9-O10 1° | 3.8